**Enthalpies of isomers, calculated (gas phase, 298.15 K)**

C6H5F (±0.7 kJ/mol)

isomer: ΔH relative to the lowest isomer listed (kJ/mol)
C#C/C=C/C(=C)F: 0.0
C#C/C=C\C(=C)F: 11.1

C15H25NO3S2 (±1.3 kJ/mol)

CC[C@@]1(OC(=O)[C@@H]2CCCSC2)C[C@@H]2CCN[C@H]2SCO1: 0.0
CC[C@@]1(OC(=O)[C@H]2CCCSC2)C[C@@H]2CCN[C@@H]2SCO1: 0.0
CC[C@@]1(OC(=O)[C@@H]2CCCSC2)C[C@H]2CCN[C@H]2SCO1: 12.0
CC[C@@]1(OC(=O)[C@@H]2CCCSC2)C[C@H]2CCN[C@@H]2SCO1: 15.2

C15H21N3O5 (±4 kJ/mol)

CCOc1cc2ncc(OCO)nc2n1CO[C@@H]1CCCCO1: 0.0
COC(=O)c1cc(OC(=O)[C@@]23CNC[C@@H]2C[C@H](N)C[C@@H]3C)no1: 44.6

C12H14O3S (±3 kJ/mol)

O=C(O)CCSC(=O)CCc1ccccc1: 0.0
CC(=O)OCC(=O)SCc1ccc(C)cc1: 39.4
COC(=O)CSC(=O)Cc1ccc(C)cc1: 50.3
CC(=O)CCC(=O)SCOc1ccccc1: 113.1
CC(=O)CCSC(=O)COc1ccccc1: 113.6
COc1ccc(CC(=O)SCC(C)=O)cc1: 113.7

C3H8BNO5 (±1.9 kJ/mol)

O=C(O)[C@@H](NCO)B(O)O: 0.0
NCOC(=O)OCB(O)O: 1.5
O=[N+]([O-])[C@@H](CO)CB(O)O: 286.4

C6H5NO (±1.5 kJ/mol)

3-formylpyridine, O=Cc1cccnc1: 0.0
C#CCCC(=O)C#N: 196.1

C5H6BrNO2 (±0.8 kJ/mol)

COC(=O)/N=C/C=C/Br: 0.0
COC(=O)/N=C/C=C\Br: 2.7
COC(=O)/N=C\C=C\Br: 7.8
COC(=O)/N=C\C=C/Br: 9.8

C13H15ClO2 (±3 kJ/mol)

C=C[C@@H](CC)OC(=O)Cc1ccc(Cl)cc1: 0.0
O=C(Cc1ccc(Cl)cc1)OCC1CCC1: 22.9
C=CO[C@@H](/C=C/CCO)c1ccc(Cl)cc1: 144.4
C=CO[C@@H](/C=C/CCl)c1ccc(OC)cc1: 172.9
C=C(CO/C=C\COC)c1ccc(Cl)cc1: 183.6